Calculated conformers (gas phase, atoms numbered as in the SMILES, hydrogens last, ±0.4 kJ/mol):

C=C[C@H](CO)N/C=C/COC:

conformer,shape,energy above the lowest (kJ/mol)
1,C1-C2-C3-C4 -118°; C2-C3-C4-O5 177°; C3-C4-O5-H18 41°; C2-C3-N6-C7 -71°; C3-N6-C7-C8 -18°,0.0
2,C1-C2-C3-C4 -119°; C2-C3-C4-O5 -65°; C3-C4-O5-H18 -175°; C2-C3-N6-C7 -66°; C3-N6-C7-C8 -18°,2.0
3,C1-C2-C3-C4 121°; C2-C3-C4-O5 174°; C3-C4-O5-H18 42°; C2-C3-N6-C7 -75°; C3-N6-C7-C8 -10°,2.8
4,C1-C2-C3-C4 -119°; C2-C3-C4-O5 179°; C3-C4-O5-H18 40°; C2-C3-N6-C7 -72°; C3-N6-C7-C8 145°,3.1
5,C1-C2-C3-C4 -114°; C2-C3-C4-O5 -179°; C3-C4-O5-H18 174°; C2-C3-N6-C7 -65°; C3-N6-C7-C8 -148°,3.2

C=C[C@H](CO)N/C=C\COC:

conformer,shape,energy above the lowest (kJ/mol)
1,C1-C2-C3-C4 121°; C2-C3-C4-O5 175°; C3-C4-O5-H18 44°; C2-C3-N6-C7 -79°; C3-N6-C7-C8 158°; hydrogen bond N6-H···O10 2.12 Å,0.0
2,C1-C2-C3-C4 -121°; C2-C3-C4-O5 179°; C3-C4-O5-H18 43°; C2-C3-N6-C7 -76°; C3-N6-C7-C8 151°; hydrogen bond N6-H···O10 2.09 Å,2.4
3,C1-C2-C3-C4 -4°; C2-C3-C4-O5 179°; C3-C4-O5-H18 43°; C2-C3-N6-C7 -83°; C3-N6-C7-C8 148°; hydrogen bond N6-H···O10 2.03 Å,8.8
4,C1-C2-C3-C4 123°; C2-C3-C4-O5 174°; C3-C4-O5-H18 44°; C2-C3-N6-C7 -79°; C3-N6-C7-C8 152°,10.5
5,C1-C2-C3-C4 -123°; C2-C3-C4-O5 -65°; C3-C4-O5-H18 -42°; C2-C3-N6-C7 -165°; C3-N6-C7-C8 151°; hydrogen bond N6-H···O10 2.15 Å,10.9